# Tautomers (computed, isolated molecules, 298.15 K, from a machine-learned potential, ±0.6 kcal/mol)

tautomer A: tautomer B | ΔH (A to B) (kcal/mol) | ΔG (A to B) (kcal/mol) | B at equilibrium (%)
CN(C)CC=CC(=O)Cc1ccccc1: CN(C)CC=CC(O)=Cc1ccccc1 | 6.8 | 6.4 | <1
C=Cc1coc(C(C)C)n1: C=CC1=COC(=C(C)C)N1 | 23.2 | 22.5 | <1